# Proton affinities (computed, isolated molecules, 298.15 K, ±1.9 kJ/mol)

## CC1CCC(N(C)C(=O)C(Nc2snnc2Br)c2nnco2)S1

| ion formed | atom | proton affinity (kJ/mol) |
| --- | --- | --- |
| CC1CCC(N(C)C(=O)C(Nc2s[nH+]nc2Br)c2nnco2)S1 | N | 927 |
| CC1CCC(N(C)C(=O)C(Nc2sn[nH+]c2Br)c2nnco2)S1 | N | 922 |
| CC1CCC(N(C)C(=[OH+])C(Nc2snnc2Br)c2nnco2)S1 | O | 900 |
| CC1CCC(N(C)C(=O)C(Nc2snnc2Br)c2[nH+]nco2)S1 | N | 888 |
| CC1CCC(N(C)C(=O)C([NH2+]c2snnc2Br)c2nnco2)S1 | N | 868 |
| CC1CCC(N(C)C(=O)C(Nc2snnc2Br)c2n[nH+]co2)S1 | N | 866 |
| CC1CCC(N(C)C(=O)C(Nc2snnc2Br)c2nnco2)[SH+]1 | S | 828 |

## CC1CCC(N)(O)O1

| ion formed | atom | proton affinity (kJ/mol) |
| --- | --- | --- |
| CC1CCC([NH3+])(O)O1 | N | 917 |

## CC1CCC(N)SC1

| ion formed | atom | proton affinity (kJ/mol) |
| --- | --- | --- |
| CC1CCC([NH3+])SC1 | N | 914 |
| CC1CCC(N)[SH+]C1 | S | 874 |